**Geometry (computed, isolated molecules, Å, at the energy minimum)**

38
C16H16F3NO2
H 3.186 1.860 -0.738
F 0.733 -4.288 -0.507
C 4.301 2.678 2.193
C -1.115 -1.453 -1.966
C -2.925 -0.669 -2.592
O -2.185 -1.889 -2.832
C -0.723 -2.480 -0.916
H 0.325 -1.040 0.296
C 1.939 2.349 2.353
C -0.519 1.604 0.717
H -2.441 2.070 -0.039
H -2.876 0.011 -3.443
C 3.140 2.667 2.962
H -3.960 -0.867 -2.316
H 5.254 2.925 2.641
C -1.735 -1.155 0.955
H -2.463 -1.947 1.145
F 1.574 -2.547 -1.461
N 4.319 2.395 0.890
C 0.464 -3.295 -1.365
H -0.251 -1.107 -2.540
H -3.426 -0.071 0.146
H 0.865 1.501 -0.825
H 3.186 2.906 4.014
C -1.962 -0.273 -1.479
C 3.153 2.089 0.321
C 1.926 2.049 0.989
H 1.025 2.337 2.931
C -1.702 1.268 -0.122
H -0.085 -2.524 1.141
H -0.731 1.807 1.762
F 0.259 -3.849 -2.563
O -1.380 1.031 -1.510
C 0.723 1.698 0.232
C -0.454 -1.793 0.422
H -1.538 -0.677 1.916
H -1.553 -3.183 -0.811
C -2.349 -0.138 -0.001
SMILES: FC(F)(F)[C@H]1CC[C@H]2[C@@H](/C=C/c3cccnc3)O[C@]23CO[C@H]13

31
C8H15NO5S2
C -0.788 -1.049 0.312
C 0.569 1.605 0.902
H -0.189 -1.755 0.892
O -1.171 -3.368 -1.872
H -1.609 -1.609 -0.135
C 0.079 -0.455 -0.790
H -2.020 0.682 0.631
H 0.314 0.271 2.545
H -0.314 2.527 3.387
H 1.713 -0.006 -2.451
O 1.464 -0.887 -2.755
H -1.629 2.615 2.215
C -1.363 0.034 1.221
C -1.026 1.933 2.816
H -0.037 2.201 0.218
H -1.687 1.432 3.522
H 2.976 2.617 2.738
H -1.993 -0.438 1.976
C -0.329 0.906 1.930
O 2.397 1.935 2.374
H 0.463 -2.239 -4.556
O -1.590 -1.252 -3.121
O 1.557 3.750 1.361
C 0.642 -1.472 -1.773
H -0.495 0.275 -1.367
C 1.543 2.563 1.543
S 1.521 0.400 -0.072
H 1.171 -2.274 -1.249
N -0.014 -2.929 -3.992
H 0.560 -3.731 -3.775
S -0.712 -2.281 -2.674
SMILES: C[C@H]1CC[C@H]([C@H](O)S(N)(=O)=O)S[C@@H]1C(=O)O

31
C8H15NO5S2
H -0.035 0.831 -2.450
H 1.955 -0.677 1.926
H -0.103 -3.220 2.407
H -2.897 2.415 -1.723
H 2.069 -0.432 -2.332
C 0.430 -1.927 1.172
O -1.990 2.729 1.916
C 0.493 0.758 -1.500
O -2.148 1.806 -1.740
S 0.257 0.764 1.254
C 2.170 -0.675 -0.215
C 1.308 -0.706 1.050
O -0.285 -2.376 0.311
S -2.674 2.155 0.804
O -3.795 2.812 0.197
H -4.155 0.526 1.087
H 3.634 -2.055 0.614
C 1.366 -0.490 -1.498
H 2.423 -2.816 -0.428
H 0.742 -1.370 -1.665
C -1.465 1.951 -0.529
C -0.545 0.748 -0.382
H 1.113 1.653 -1.393
C 3.039 -1.926 -0.291
H 2.818 0.199 -0.096
N -3.156 0.640 1.162
H -0.894 2.887 -0.478
H -2.742 0.279 2.008
H 3.721 -1.862 -1.138
O 0.509 -2.472 2.402
H -1.163 -0.148 -0.450
SMILES: C[C@H]1CC[C@H]([C@@H](O)S(N)(=O)=O)S[C@H]1C(=O)O